Bond dissociation enthalpy by substituent (computed, gas phase, 298.15 K, ±0.02 eV)

substituent: molecule; product; bond dissociation enthalpy (eV)
dimethylamino: CN(C)CC(=O)CC1CC1; CN(C)[CH]C(=O)CC1CC1 + [H]; 3.408
azido: [N-]=[N+]=NCC(=O)CC1CC1; [N-]=[N+]=N[CH]C(=O)CC1CC1 + [H]; 3.483
propynyl: CC#CCC(=O)CC1CC1; CC#C[CH]C(=O)CC1CC1 + [H]; 3.598
methylthio: CSCC(=O)CC1CC1; CS[CH]C(=O)CC1CC1 + [H]; 3.717
cyclopropyl: O=C(CC1CC1)CC1CC1; O=C([CH]C1CC1)CC1CC1 + [H]; 3.819
cyano: N#CCC(=O)CC1CC1; N#C[CH]C(=O)CC1CC1 + [H]; 3.881
formyl: O=CCC(=O)CC1CC1; O=C[CH]C(=O)CC1CC1 + [H]; 3.912
fluoro: O=C(CF)CC1CC1; O=C([CH]F)CC1CC1 + [H]; 3.954
carboxy: O=C(O)CC(=O)CC1CC1; O=C(O)[CH]C(=O)CC1CC1 + [H]; 3.967
nitro: O=C(CC1CC1)C[N+](=O)[O-]; O=C([CH][N+](=O)[O-])CC1CC1 + [H]; 4.173
H: CC(=O)CC1CC1 ((2-oxopropyl)cyclopropane); [CH2]C(=O)CC1CC1 + [H]; 4.178
trifluoromethyl: O=C(CC1CC1)CC(F)(F)F; O=C([CH]C(F)(F)F)CC1CC1 + [H]; 4.273

acetamido: CC(=O)NC(CN)NC(=O)c1ccccc1; CC(=O)NC(CN)NC(=O)c1c[c]ccc1 + [H]; 4.812
methyl: CC(CN)NC(=O)c1ccccc1; CC(CN)NC(=O)c1c[c]ccc1 + [H]; 4.883
amino: NCC(N)NC(=O)c1ccccc1; NCC(N)NC(=O)c1c[c]ccc1 + [H]; 4.888
methoxycarbonyl: COC(=O)C(CN)NC(=O)c1ccccc1; COC(=O)C(CN)NC(=O)c1c[c]ccc1 + [H]; 4.890
mercapto: NCC(S)NC(=O)c1ccccc1; NCC(S)NC(=O)c1c[c]ccc1 + [H]; 4.890
formyl: NCC(C=O)NC(=O)c1ccccc1; NCC(C=O)NC(=O)c1c[c]ccc1 + [H]; 4.891
carbamoyl: NCC(NC(=O)c1ccccc1)C(N)=O; NCC(NC(=O)c1c[c]ccc1)C(N)=O + [H]; 4.892
fluoro: NCC(F)NC(=O)c1ccccc1; NCC(F)NC(=O)c1c[c]ccc1 + [H]; 4.893
acetoxy: CC(=O)OC(CN)NC(=O)c1ccccc1; CC(=O)OC(CN)NC(=O)c1c[c]ccc1 + [H]; 4.894
chloro: NCC(Cl)NC(=O)c1ccccc1; NCC(Cl)NC(=O)c1c[c]ccc1 + [H]; 4.894
methylsulfonyl: CS(=O)(=O)C(CN)NC(=O)c1ccccc1; CS(=O)(=O)C(CN)NC(=O)c1c[c]ccc1 + [H]; 4.894
cyano: N#CC(CN)NC(=O)c1ccccc1; N#CC(CN)NC(=O)c1c[c]ccc1 + [H]; 4.895

dimethylamino: COc1cccc(N(C)C)c1; COc1c[c]cc(N(C)C)c1 + [H]; 4.858
ethyl: CCc1cccc(OC)c1; CCc1c[c]cc(OC)c1 + [H]; 4.868
methoxy: COc1cccc(OC)c1; COc1c[c]cc(OC)c1 + [H]; 4.875
aminomethyl: COc1cccc(CN)c1; COc1c[c]cc(CN)c1 + [H]; 4.878
bromo: COc1cccc(Br)c1; COc1c[c]cc(Br)c1 + [H]; 4.888
acetamido: COc1cccc(NC(C)=O)c1; COc1c[c]cc(NC(C)=O)c1 + [H]; 4.891
carbamoyl: COc1cccc(C(N)=O)c1; COc1c[c]cc(C(N)=O)c1 + [H]; 4.892
fluoro: COc1cccc(F)c1; COc1c[c]cc(F)c1 + [H]; 4.895
acetoxy: COc1cccc(OC(C)=O)c1; COc1c[c]cc(OC(C)=O)c1 + [H]; 4.899
trifluoromethyl: COc1cccc(C(F)(F)F)c1; COc1c[c]cc(C(F)(F)F)c1 + [H]; 4.911
cyano: COc1cccc(C#N)c1; COc1c[c]cc(C#N)c1 + [H]; 4.915
nitro: COc1cccc([N+](=O)[O-])c1; COc1c[c]cc([N+](=O)[O-])c1 + [H]; 4.920